Tautomers, calculated (gas phase, 298.15 K, machine-learned potential, ±1.5 kJ/mol)

| tautomer A | tautomer B | ΔH (A to B) (kJ/mol) | ΔG (A to B) (kJ/mol) | B at equilibrium (%) |
| --- | --- | --- | --- | --- |
| CC#CC(O)C=C(O)O | CC#CC(O)CC(=O)O | -101 | -100 | >99 |
| CC(O)=C(C)O | CC(=O)C(C)O | -42 | -42 | >99 |
| C=C(O)C(C)O | CC(=O)C(C)O | -54 | -56 | >99 |
| CC(O)=C(O)CC=O | CC(=O)C(O)CC=O | -32 | -32 | >99 |
| CC(O)C(O)=CC=O | CC(=O)C(O)CC=O | -3 | -6 | 92 |
| CC(O)C(=O)CC=O | CC(=O)C(O)CC=O | -9 | -7 | 95 |
| C=C(O)C(O)CC=O | CC(=O)C(O)CC=O | -47 | -48 | >99 |
| CC(O)C(=O)CCCl | CC(=O)C(O)CCCl | -7 | -6 | 91 |
| CC(O)C(O)=CCCl | CC(=O)C(O)CCCl | -53 | -53 | >99 |
| C=C(O)C(O)CCCl | CC(=O)C(O)CCCl | -55 | -56 | >99 |
| CC(O)=C(O)CCCl | CC(=O)C(O)CCCl | -54 | -53 | >99 |